## Proton affinities of C#CCC1C(=O)NC1C(F)F (computed, isolated molecules, 298.15 K, from a machine-learned potential, ±0.5 kcal/mol)

| ion formed | atom | proton affinity (kcal/mol) |
| --- | --- | --- |
| C#CCC1C(=[OH+])NC1C(F)F | O | 203.7 |